Calculated positions (Å), relaxed positions (Å), forces (eV/Å, ±0.009) and work on the way back, half of force times distance (eV), a distorted molecule. Atoms in the order of the SMILES, hydrogens last

NC(=O)CO/C=C/O

atom x y z x0 y0 z0 Fx Fy Fz work
N1 0.128 2.569 -0.895 0.128 2.569 -0.895 -2.340 1.144 1.082 0.000
C2 0.901 1.557 -1.059 1.001 1.568 -1.127 7.627 0.040 -4.845 0.546
O3 2.007 1.673 -1.800 2.007 1.673 -1.800 -4.211 -0.603 2.868 0.000
C4 0.664 0.239 -0.481 0.664 0.239 -0.481 -0.752 -0.567 0.644 0.000
O5 -0.534 0.336 0.258 -0.534 0.336 0.258 -0.289 -0.397 0.317 0.000
C6 -0.944 -0.815 0.873 -0.944 -0.815 0.873 -0.062 0.028 0.027 0.000
C7 -0.331 -1.999 0.832 -0.331 -1.999 0.832 -0.006 -0.008 0.004 0.000
O8 -0.790 -3.123 1.465 -0.790 -3.123 1.465 0.042 0.002 -0.018 0.000
H9 0.299 3.461 -1.319 0.299 3.461 -1.319 0.253 -0.152 -0.097 0.000
H10 -0.692 2.407 -0.343 -0.692 2.407 -0.343 -0.282 0.324 0.088 0.000
H11 1.500 -0.044 0.164 1.500 -0.044 0.164 0.029 0.096 -0.050 0.000
H12 0.574 -0.505 -1.277 0.574 -0.505 -1.277 0.027 0.100 -0.041 0.000
H13 -1.862 -0.663 1.422 -1.862 -0.663 1.422 -0.023 -0.010 0.015 0.000
H14 0.584 -2.189 0.296 0.584 -2.189 0.296 0.010 -0.006 -0.004 0.000
H15 -1.601 -2.917 1.934 -1.601 -2.917 1.934 -0.022 0.010 0.009 0.000

Sum of the work: 0.546 eV. Energy above the relaxed shape: 0.591 eV